**Molecules in contact (computed, gas phase, best geometry found, against the relaxed molecules far apart, machine-learned potential, ±0.1 kcal/mol)**

| pair | energy gained on contact (kcal/mol) | closest contact |
| --- | --- | --- |
| CC#C[C@@H](C)Br with toluene, Cc1ccccc1 | 5.4 | H···C 2.66 Å |
| Brc1cncs1 with methanethiol, CS | 3.8 | N···H 2.49 Å |
| bromomethane, CBr with carbon dioxide, O=C=O | 2.4 | H···O 2.58 Å |
| C/N=C/C(N)=O with hydrogen cyanide, C#N | 7.1 | O···H 1.97 Å |
| NCC(=O)Br with hydrogen chloride, Cl | 7.3 | N···H 1.81 Å |
| COC=N with hydrogen sulfide, S | 4.2 | N···H 2.21 Å |
| O=C(O)/C=C/[SiH3] with acetone, CC(C)=O | 9.8 | H···O 1.73 Å |
| vinyl acetate, C=COC(C)=O with ethanol, CCO | 6.3 | O···H 1.94 Å |

14
Brc1cncs1 and CS, energy gained on contact 3.8 kcal/mol
Br -0.6379 -3.1729 -1.4703
C 0.4098 -1.7125 -0.9854
C 0.3403 -0.4446 -1.4781
N 1.2336 0.4379 -0.9242
C 1.9660 -0.1568 -0.0273
S 1.6306 -1.8276 0.2149
H -0.3556 -0.1110 -2.2305
H 2.7373 0.3393 0.5405
C -1.3201 0.8010 1.4319
S -1.7130 2.0744 0.2080
H -1.0077 -0.1219 0.9502
H -2.2356 0.6148 1.9874
H -0.5547 1.1441 2.1213
H -0.4931 2.1358 -0.3386

8
CBr and O=C=O, energy gained on contact 2.4 kcal/mol
C 0.3294 1.4554 0.3891
Br 0.3556 0.7880 -1.4290
H -0.0734 0.6701 1.0158
H -0.2985 2.3368 0.4044
H 1.3488 1.6955 0.6627
O -0.4368 -2.8201 -1.3847
C -0.5523 -2.3102 -0.3510
O -0.6728 -1.8155 0.6928